Electron affinities of radicals (calculated, isolated molecules, 298.15 K, machine-learned potential, ±0.5 kcal/mol):

{"radical": "CC(C)CC([NH])CO", "anion": "CC(C)CC([NH-])CO", "electron_affinity_kcal_per_mol": 34.7}
{"radical": "CC(C)(C)C1O[C]1C#N", "anion": "CC(C)(C)C1O[C-]1C#N", "electron_affinity_kcal_per_mol": 43.8}
{"radical": "COC(C)C[O]", "anion": "COC(C)C[O-]", "electron_affinity_kcal_per_mol": 44.8}
{"radical": "CC(C)CC(N)C[O]", "anion": "CC(C)CC(N)C[O-]", "electron_affinity_kcal_per_mol": 48.3}